Proton affinities, calculated (gas phase, 298.15 K, machine-learned potential, ±0.02 eV)

**C=CC1CC(C(=O)O)N1**

ion formed: atom | proton affinity (eV)
C=CC1CC(C(=O)O)[NH2+]1: N | 9.676

**C=CC1CC(C(N)=O)N1**

C=CC1CC(C(N)=O)[NH2+]1: N | 9.879
C=CC1CC(C(N)=[OH+])N1: O | 9.479

**C=CC1CC(O)CCC(F)C1**

C=CC1CC([OH2+])CCC(F)C1: O | 8.729

**C=CC1CC(OC)CN1**

C=CC1CC(OC)C[NH2+]1: N | 10.047

**C=CC1CC(OCc2cnccc2C(C)=O)C(N)N1**

C=CC1CC(OCc2cnccc2C(C)=O)C([NH3+])N1: N | 10.376
C=CC1CC(OCc2cnccc2C(C)=O)C(N)[NH2+]1: N | 10.359
C=CC1CC(OCc2c[nH+]ccc2C(C)=O)C(N)N1: N | 9.848
C=CC1CC([OH+]Cc2cnccc2C(C)=O)C(N)N1: O | 9.549

**C=CC1CC1NN**

C=CC1CC1[NH2+]N: N | 9.508
C=CC1CC1N[NH3+]: N | 9.411